Electron affinities of radicals (computed, isolated molecules, 298.15 K, ±0.4 kcal/mol):

radical: anion | electron affinity (kcal/mol)
[C]#CC(C)(C)CO: [C-]#CC(C)(C)CO | 75.6
C#CC(C)(C)C[O]: C#CC(C)(C)C[O-] | 50.0
[C]#CC(C)(C)COC: [C-]#CC(C)(C)COC | 69.4
[C]#CC(C)(C)CS: [C-]#CC(C)(C)CS | 75.1
C#CC(C)(C)C[S]: C#CC(C)(C)C[S-] | 51.8
[C]#CCC(C)(C)Br: [C-]#CCC(C)(C)Br | 75.5
[C]#CCC(C)(C)C#N: [C-]#CCC(C)(C)C#N | 78.5
[C]#CCC(C)(C)C(C)=O: [C-]#CCC(C)(C)C(C)=O | 74.6
C#CCC(C)(C)C([CH2])=O: C#CCC(C)(C)C([CH2-])=O | 47.8
[C]#CCC(C)(C)C1CC1: [C-]#CCC(C)(C)C1CC1 | 68.2
[C]#CCC(C)(C)O: [C-]#CCC(C)(C)O | 75.0
C#CCC(C)(C)[O]: C#CCC(C)(C)[O-] | 51.4